Bonds broken and formed (computed, isolated molecules, 298.15 K, bond dissociation enthalpies in kcal/mol, ±0.5 kcal/mol)

Cc1scc2c1CS2 + ClCl (chlorine) → Cl (hydrogen chloride) + Cc1scc2c1C(Cl)S2: ΔH -27.7 kcal/mol
  broken: H-C in Cc1scc2c1CS2 91.0, Cl-Cl in ClCl (chlorine) 57.8
  formed: H-Cl in Cl (hydrogen chloride) 103.0, C-Cl in Cc1scc2c1C(Cl)S2 73.5

NCCS(=O)(=O)NC[N+](=O)[O-] + [H][H] (hydrogen) → N (ammonia) + CCS(=O)(=O)NC[N+](=O)[O-]: ΔH -19.7 kcal/mol
  broken: N-C in NCCS(=O)(=O)NC[N+](=O)[O-] 84.8, H-H in [H][H] (hydrogen) 104.1
  formed: N-H in N (ammonia) 107.2, C-H in CCS(=O)(=O)NC[N+](=O)[O-] 101.4

NCc1conn1 + Br (hydrogen bromide) → NBr + Cc1conn1: ΔH 18.3 kcal/mol
  broken: N-C in NCc1conn1 75.5, Br-H in Br (hydrogen bromide) 87.2
  formed: N-Br in NBr 52.1, C-H in Cc1conn1 92.3